# Computed conformers of N#CCC(=O)/C=C\[C@@H](O)c1cccs1 (gas phase, atoms numbered as in the SMILES, hydrogens last, ±0.4 kJ/mol)

conformer	shape	energy above the lowest (kJ/mol)
1	C2-C3-C4-O5 140°; C3-C4-C6-C7 -169°; C6-C7-C8-O9 149°; C7-C8-O9-H20 173°; C7-C8-C10-C11 103°	0.00
2	C2-C3-C4-O5 0°; C3-C4-C6-C7 -171°; C6-C7-C8-O9 149°; C7-C8-O9-H20 175°; C7-C8-C10-C11 102°	1.87
3	C2-C3-C4-O5 0°; C3-C4-C6-C7 -175°; C6-C7-C8-O9 152°; C7-C8-O9-H20 173°; C7-C8-C10-C11 106°	1.91
4	C2-C3-C4-O5 -143°; C3-C4-C6-C7 -174°; C6-C7-C8-O9 148°; C7-C8-O9-H20 177°; C7-C8-C10-C11 -89°	2.03